## Bond strengths (computed, gas phase, 298.15 K, ±2 kJ/mol)

### CC(=O)OC1CCCC(OC(C)=O)N1

bond  radicals formed                     bond dissociation enthalpy (kJ/mol)
C-H   CC(=O)OC1[CH]CCC(OC(C)=O)N1 + [H]   414
C-H   [CH2]C(=O)OC1CCCC(OC(C)=O)N1 + [H]  412
N-H   CC(=O)OC1CCCC(OC(C)=O)[N]1 + [H]    409
C-O   C[C]=O + CC(=O)OC1CCCC([O])N1       402
C-H   CC(=O)OC1C[CH]CC(OC(C)=O)N1 + [H]   400
C-H   CC(=O)O[C]1CCCC(OC(C)=O)N1 + [H]    398
C-C   [CH3] + CC(=O)OC1CCCC(O[C]=O)N1     388
C-O   CC([O])=O + CC(=O)OC1CCC[CH]N1      350

### FCNCBr

bond  radicals formed   bond dissociation enthalpy (kJ/mol)
C-F   [F] + [CH2]NCBr   458
N-H   FC[N]CBr + [H]    422
C-H   F[CH]NCBr + [H]   409
C-H   FCN[CH]Br + [H]   401
C-N   [CH2]F + [NH]CBr  387
C-N   [NH]CF + [CH2]Br  363
C-Br  [CH2]NCF + [Br]   276

### O=C1CC(O)CCN1F

bond  radicals formed           bond dissociation enthalpy (kJ/mol)
O-H   [O]C1CCN(F)C(=O)C1 + [H]  451
C-H   O=C1CC(O)[CH]CN1F + [H]   428
C-H   O=C1[CH]C(O)CCN1F + [H]   405
C-O   O=C1C[CH]CCN1F + [OH]     401
C-H   O=C1CC(O)C[CH]N1F + [H]   400
C-H   O=C1C[C](O)CCN1F + [H]    399
F-N   O=C1CC(O)CC[N]1 + [F]     300

### CS(=O)(=O)C1C(=O)NC(=O)C1CCl

bond  radicals formed                         bond dissociation enthalpy (kJ/mol)
N-H   CS(=O)(=O)C1C(=O)[N]C(=O)C1CCl + [H]    519
C-H   [CH2]S(=O)(=O)C1C(=O)NC(=O)C1CCl + [H]  439
C-H   CS(=O)(=O)C1C(=O)NC(=O)C1[CH]Cl + [H]   417
C-H   CS(=O)(=O)[C]1C(=O)NC(=O)C1CCl + [H]    409
C-H   CS(=O)(=O)C1[C](CCl)C(=O)NC1=O + [H]    390
C-Cl  [CH2]C1C(=O)NC(=O)C1S(C)(=O)=O + [Cl]   359
C-C   CS(=O)(=O)C1[CH]C(=O)NC1=O + [CH2]Cl    356
C-S   [CH3] + O=C1NC(=O)C([S](=O)=O)C1CCl     316
C-S   C[S](=O)=O + O=C1[CH]C(CCl)C(=O)N1      279

### COC(=O)CC(=O)O

bond  radicals formed           bond dissociation enthalpy (kJ/mol)
O-H   COC(=O)CC([O])=O + [H]    465
C-O   COC(=O)C[C]=O + [OH]      459
C-O   C[O] + O=[C]CC(=O)O       424
C-H   [CH2]OC(=O)CC(=O)O + [H]  421
C-H   COC(=O)[CH]C(=O)O + [H]   389
C-O   [CH3] + [O]C(=O)CC(=O)O   376
C-C   CO[C]=O + [CH2]C(=O)O     367
C-C   [CH2]C(=O)OC + O=[C]O     363

### C=CCC(OC)c1ccccc1

bond  radicals formed              bond dissociation enthalpy (kJ/mol)
C-H   C=CCC(OC)c1cc[c]cc1 + [H]    472
C-H   C=CCC(OC)c1[c]cccc1 + [H]    471
C-H   C=CCC(OC)c1c[c]ccc1 + [H]    471
C-H   [CH]=CCC(OC)c1ccccc1 + [H]   464
C-H   C=[C]CC(OC)c1ccccc1 + [H]    453
C-C   [CH]=C + [CH2]C(OC)c1ccccc1  427
C-C   C=CC[CH]OC + [c]1ccccc1      418
C-H   [CH2]OC(CC=C)c1ccccc1 + [H]  405
C-H   C=C[CH]C(OC)c1ccccc1 + [H]   366
C-H   C=CC[C](OC)c1ccccc1 + [H]    364
C-O   C=CCC([O])c1ccccc1 + [CH3]   356
C-O   C=CC[CH]c1ccccc1 + C[O]      317
C-C   [CH2]C=C + CO[CH]c1ccccc1    256